Calculated positions (Å) and forces (kJ/mol/Å, ±0.9), one bond to hydrogen stretched or pressed. Atoms in the order of the SMILES, hydrogens last

molecule	bond	relaxed length (Å)	length (Å)	force on H, away from its neighbour (kJ/mol/Å)	energy above the relaxed shape (kJ/mol)
O=[N+]([O-])[C@@H]1C=CCC[C@H]1[N+](=O)[O-]	C9–H20	1.087	1.196	-261.5	15.8
C=C[C@@H](CCO)OC(=O)CCC(C)=O	C10–H25	1.090	0.960	610.2	35.0

## O=[N+]([O-])[C@@H]1C=CCC[C@H]1[N+](=O)[O-]

atom	x (Å)	y (Å)	z (Å)	Fx (kJ/mol/Å)	Fy (kJ/mol/Å)	Fz (kJ/mol/Å)
O1	-1.952	1.243	-1.669	4.4	4.0	-1.2
N2	-0.797	1.613	-1.537	-8.3	-3.6	0.2
O3	-0.248	2.482	-2.190	2.1	2.0	-1.6
C4	0.061	0.944	-0.484	-5.1	-7.0	-4.3
C5	1.165	0.200	-1.181	0.5	-1.7	0.9
C6	1.578	-1.004	-0.784	-1.9	-0.4	1.3
C7	1.005	-1.730	0.397	1.7	3.0	-1.3
C8	0.161	-0.807	1.268	-6.0	-5.4	-2.9
C9	-0.757	0.020	0.381	-136.5	-140.4	-130.9
N10	-1.713	0.788	1.254	-4.8	-9.1	-8.4
O11	-1.503	1.976	1.443	1.6	-0.3	0.2
O12	-2.619	0.140	1.745	-1.2	1.7	3.8
H13	0.447	1.781	0.094	-0.5	0.2	1.3
H14	1.616	0.704	-2.023	0.4	0.8	-0.9
H15	2.371	-1.490	-1.338	0.1	0.4	0.2
H16	0.401	-2.570	0.045	-1.5	-0.8	-0.3
H17	1.811	-2.161	0.990	1.3	-0.2	0.8
H18	-0.441	-1.375	1.973	0.5	0.2	-0.9
H19	0.806	-0.133	1.837	0.0	1.0	-0.5
H20	-1.456	-0.686	-0.284	152.9	155.4	144.5

## C=C[C@@H](CCO)OC(=O)CCC(C)=O

atom	x (Å)	y (Å)	z (Å)	Fx (kJ/mol/Å)	Fy (kJ/mol/Å)	Fz (kJ/mol/Å)
C1	0.637	-2.925	-0.902	-0.5	-3.0	-1.4
C2	1.277	-2.078	-0.101	1.0	2.4	1.6
C3	0.617	-1.373	1.040	-2.1	-0.3	0.7
C4	1.339	-1.598	2.355	2.3	-1.1	-1.3
C5	0.652	-0.935	3.535	1.4	0.1	1.8
O6	-0.672	-1.409	3.732	-1.7	-0.8	0.2
O7	0.664	0.058	0.808	0.0	0.1	0.9
C8	-0.292	0.554	0.007	0.2	-4.4	-14.2
O9	-1.182	-0.100	-0.475	1.6	-0.3	2.5
C10	-0.124	2.040	-0.181	142.3	-259.6	-496.8
C11	-0.996	2.541	-1.312	2.8	-4.9	-9.6
C12	-0.561	1.982	-2.652	0.4	0.6	0.1
C13	-1.563	2.070	-3.769	-2.3	0.4	-0.5
O14	0.538	1.497	-2.807	-2.2	1.4	-0.2
H15	1.145	-3.428	-1.711	-1.1	0.6	0.9
H16	-0.419	-3.123	-0.769	0.8	0.5	-0.8
H17	2.328	-1.858	-0.254	-0.2	-0.2	-0.1
H18	-0.427	-1.670	1.116	1.0	0.0	0.2
H19	1.406	-2.677	2.522	-0.1	0.6	0.1
H20	2.361	-1.221	2.271	-0.9	-0.2	0.5
H21	1.252	-1.074	4.438	-0.6	0.0	-0.9
H22	0.558	0.133	3.358	-0.1	0.2	-0.2
H23	-0.626	-2.333	3.987	0.3	0.7	0.0
H24	0.927	2.244	-0.373	2.1	-5.7	-9.8
H25	-0.353	2.467	0.648	-147.8	273.6	525.0
H26	-0.947	3.630	-1.383	0.4	0.1	0.6
H27	-2.042	2.281	-1.145	0.5	-0.2	0.8
H28	-2.371	1.365	-3.564	2.0	0.9	-0.2
H29	-2.005	3.066	-3.816	1.1	-1.7	0.3
H30	-1.092	1.819	-4.715	-0.5	-0.1	-0.2